Computed conformers of COCOC(=O)/C=C/[N+](=O)[O-] (gas phase, atoms numbered as in the SMILES, hydrogens last, from a machine-learned potential, ±0.004 eV):

conformer: shape | relative energy (eV)
1: C1-O2-C3-O4 -76°; O2-C3-O4-C5 102°; C3-O4-C5-O6 -1°; O4-C5-C7-C8 -178°; C7-C8-N9-O10 1° | 0.000
2: C1-O2-C3-O4 -76°; O2-C3-O4-C5 102°; C3-O4-C5-O6 1°; O4-C5-C7-C8 3°; C7-C8-N9-O10 0° | 0.009
3: C1-O2-C3-O4 72°; O2-C3-O4-C5 179°; C3-O4-C5-O6 0°; O4-C5-C7-C8 180°; C7-C8-N9-O10 179° | 0.013
4: C1-O2-C3-O4 70°; O2-C3-O4-C5 84°; C3-O4-C5-O6 6°; O4-C5-C7-C8 3°; C7-C8-N9-O10 0° | 0.014
5: C1-O2-C3-O4 73°; O2-C3-O4-C5 180°; C3-O4-C5-O6 1°; O4-C5-C7-C8 3°; C7-C8-N9-O10 179° | 0.029